Computed geometry (isolated molecules, Å, at the energy minimum)

S/C=N/Cc1cccs1, C6H7NS2:

16
S/C=N/Cc1cccs1
S -2.3738 2.5544 -2.2973
C -1.5431 2.0213 -0.8531
N -0.3401 1.6306 -0.8462
C 0.1990 1.1993 0.4379
C 0.5711 -0.2498 0.3977
C 0.2594 -1.2143 1.3145
C 0.7982 -2.4889 0.9826
C 1.5048 -2.4610 -0.1840
S 1.5163 -0.8974 -0.8838
H -1.3187 2.3619 -3.0986
H -2.1760 2.0595 0.0383
H -0.5086 1.3495 1.2617
H 1.0827 1.8076 0.6384
H -0.3345 -1.0156 2.1945
H 0.6606 -3.3794 1.5758
H 2.0028 -3.2775 -0.6785

Rotational constants (GHz): 3.067, 0.516, 0.488

NCCNC(=O)OCS, C4H10N2O2S:

19
NCCNC(=O)OCS
N 0.8707 -1.2295 -2.6597
C 1.8234 -0.6340 -1.7226
C 1.2899 -0.7613 -0.3099
N -0.0156 -0.1488 -0.2382
C -0.5517 0.2181 0.9396
O 0.0168 0.2063 2.0109
O -1.8364 0.6260 0.7707
C -2.4477 1.1170 1.9562
S -1.9460 2.7867 2.4071
H 0.8890 -2.2385 -2.5869
H 1.1133 -1.0001 -3.6128
H 1.9191 0.4227 -1.9701
H 2.8217 -1.0797 -1.7626
H 1.9484 -0.2618 0.3972
H 1.2430 -1.8170 -0.0225
H -0.6098 -0.2283 -1.0461
H -2.2485 0.4426 2.7822
H -3.5093 1.1573 1.7383
H -0.7703 2.4223 2.9293

Rotational constants (GHz): 3.747, 0.523, 0.507

CCOc1cocc1OC(=O)C#Cc1ccc(S(C)(=O)=O)cc1, C16H14O6S:

37
CCOc1cocc1OC(=O)C#Cc1ccc(S(C)(=O)=O)cc1
C -4.2968 1.0275 4.0203
C -3.2815 2.0762 4.3923
O -2.1866 1.9596 3.4884
C -1.1943 2.8379 3.7192
C -1.0506 3.8049 4.6627
O 0.1449 4.4428 4.4906
C 0.7731 3.8800 3.4278
C -0.0088 2.8914 2.9200
O 0.1434 2.0261 1.8653
C 1.2818 2.0763 1.1468
O 2.1959 2.8272 1.3527
C 1.2450 1.0963 0.0888
C 1.2624 0.3007 -0.8204
C 1.2788 -0.6366 -1.8969
C 2.3758 -0.6823 -2.7652
C 2.3903 -1.5871 -3.8161
C 1.3070 -2.4426 -3.9899
S 1.3293 -3.6048 -5.3223
C 2.0883 -5.0292 -4.6033
O 2.2127 -3.1004 -6.3307
O -0.0276 -3.9425 -5.6327
C 0.2052 -2.4031 -3.1413
C 0.1925 -1.4976 -2.0910
H -3.8632 0.0335 4.1039
H -4.6360 1.1743 2.9974
H -5.1569 1.0894 4.6848
H -2.9164 1.9338 5.4134
H -3.7002 3.0837 4.3146
H -1.6629 4.1450 5.4746
H 1.7323 4.2720 3.1625
H 3.2010 -0.0020 -2.6135
H 3.2161 -1.6224 -4.5119
H 2.1212 -5.7775 -5.3925
H 1.4790 -5.3757 -3.7737
H 3.0926 -4.7718 -4.2792
H -0.6329 -3.0604 -3.3231
H -0.6540 -1.4424 -1.4225

Rotational constants (GHz): 0.564, 0.065, 0.059

CCOc1ncc(CN)c(S)n1, C7H11N3OS:

23
CCOc1ncc(CN)c(S)n1
C 1.8650 3.1931 -2.5948
C 1.1021 1.9748 -2.1417
O 1.3742 1.8184 -0.7420
C 0.7656 0.8143 -0.1117
N 1.0535 0.7332 1.1866
C 0.4722 -0.2809 1.8186
C -0.3833 -1.2001 1.2223
C -0.9256 -2.3624 1.9984
N -2.3898 -2.3316 2.0687
C -0.6311 -0.9710 -0.1365
S -1.6905 -1.9741 -1.1078
N -0.0488 0.0253 -0.8058
H 1.5385 4.0753 -2.0482
H 2.9322 3.0604 -2.4309
H 1.6941 3.3589 -3.6573
H 1.4189 1.0761 -2.6698
H 0.0287 2.0855 -2.2876
H 0.7074 -0.3794 2.8733
H -0.4448 -2.3664 2.9815
H -0.6449 -3.2913 1.4969
H -2.7001 -1.4806 2.5193
H -2.7329 -3.1073 2.6193
H -2.3607 -2.4700 -0.0510

Rotational constants (GHz): 1.662, 0.459, 0.370

CCOc1nnccc1C(F)F, C7H8F2N2O:

20
CCOc1nnccc1C(F)F
C 2.1905 2.1084 1.2256
C 1.8486 0.6735 0.9212
O 0.5266 0.6785 0.3509
C 0.0241 -0.5034 -0.0229
N 0.7308 -1.6008 0.1632
N 0.2218 -2.7841 -0.2113
C -0.9832 -2.8296 -0.7504
C -1.7803 -1.6958 -0.9627
C -1.2630 -0.4848 -0.5956
C -1.9818 0.8154 -0.7877
F -1.4577 1.4769 -1.8516
F -3.2898 0.5876 -1.0655
H 2.1737 2.7080 0.3181
H 1.4830 2.5313 1.9359
H 3.1878 2.1621 1.6585
H 1.8448 0.0499 1.8135
H 2.5363 0.2277 0.2051
H -1.3278 -3.8159 -1.0246
H -2.7647 -1.7745 -1.3983
H -1.9197 1.4698 0.0785

Rotational constants (GHz): 1.120, 0.807, 0.497

C#C[C@@H](C[N+](=O)[O-])C(=O)NCN, C6H9N3O3:

21
C#C[C@@H](C[N+](=O)[O-])C(=O)NCN
C -1.3342 2.3257 -1.0597
C -1.1620 1.1570 -0.8226
C -0.9320 -0.2588 -0.5493
C -0.3949 -0.9912 -1.7695
N -1.4152 -1.0264 -2.8623
O -1.0153 -0.8428 -3.9994
O -2.5699 -1.2654 -2.5466
C 0.0219 -0.5336 0.6237
O 0.4660 -1.6576 0.7947
N 0.2924 0.5000 1.4381
C 1.1653 0.3140 2.5971
N 2.5532 0.0731 2.3086
H -1.5003 3.3513 -1.2814
H -1.8809 -0.7251 -0.2758
H -0.1840 -2.0245 -1.5074
H 0.4838 -0.5161 -2.1914
H -0.0486 1.4128 1.1893
H 0.7857 -0.5355 3.1592
H 1.0691 1.2082 3.2076
H 2.9513 0.8224 1.7603
H 2.6486 -0.7873 1.7867

Rotational constants (GHz): 1.817, 0.481, 0.426